**Reaction thermochemistry (computed, gas phase, 298.15 K, ±0.7 kcal/mol)**

reaction	type	ΔH (kcal/mol)	Gibbs energy of reaction (kcal/mol)
N#CC(N)(O)C[N+](=O)[O-] + water, O ⇌ NC(=O)C(N)(O)C[N+](=O)[O-]	addition of water to the C≡N bond	-27.3	-15.5
N#CC(N)(O)C[N+](=O)[O-] + methane, C ⇌ acetonitrile, CC#N + NC(O)C[N+](=O)[O-]	exchange of groups with methane	-4.3	-5.5
N#CC(N)(O)C[N+](=O)[O-] + chlorine, ClCl ⇌ N#CC(N)(O)C(Cl)[N+](=O)[O-] + hydrogen chloride, Cl	chlorination of a saturated carbon	-21.6	-20.9
N#CC(N)(O)C[N+](=O)[O-] + 3 hydrogen, [H][H] ⇌ N#CC(N)(O)CN + 2 water, O	reduction of the nitro group with hydrogen	-109.4	-105.9
C1CCC2CNC2NC1 + chlorine, ClCl ⇌ ClC1NC2NCCCCC12 + hydrogen chloride, Cl	chlorination of a saturated carbon	-32.5	-32.3
C1CCC2CNC2NC1 + chlorine, ClCl ⇌ ClC12CCCCNC1NC2 + hydrogen chloride, Cl	chlorination of a saturated carbon	-33.5	-32.8
CCC1CCCC(NC(C)=O)N1 + water, O ⇌ acetic acid, CC(=O)O + CCC1CCCC(N)N1	hydrolysis of the C(=O)-N bond	5.6	4.3
CCC1CCCC(NC(C)=O)N1 + chlorine, ClCl ⇌ CCC1CC(Cl)CC(NC(C)=O)N1 + hydrogen chloride, Cl	chlorination of a saturated carbon	-31.6	-31.2
CCC1CCCC(NC(C)=O)N1 + methane, C ⇌ ethane, CC + CC(=O)NC1CCCC(C)N1	exchange of groups with methane	3.3	2.3
CCC1CCCC(NC(C)=O)N1 + chlorine, ClCl ⇌ CCC1NC(NC(C)=O)CCC1Cl + hydrogen chloride, Cl	chlorination of a saturated carbon	-29.3	-28.6
COc1cocc1NC(C)=O + chlorine, ClCl ⇌ COc1coc(Cl)c1NC(C)=O + hydrogen chloride, Cl	chlorination of the aromatic ring	-23.0	-22.3
COc1cocc1NC(C)=O + chlorine, ClCl ⇌ CC(=O)Nc1cocc1OCCl + hydrogen chloride, Cl	chlorination of a saturated carbon	-29.5	-28.7
COc1cocc1NC(C)=O + chlorine, ClCl ⇌ COc1c(NC(C)=O)coc1Cl + hydrogen chloride, Cl	chlorination of the aromatic ring	-24.4	-24.1
COc1cocc1NC(C)=O + methane, C ⇌ ethane, CC + COc1cocc1NC=O	exchange of groups with methane	8.9	8.7
CP(C)(=O)c1cccc(N)c1 + nitric acid, O[N+](=O)[O-] ⇌ CP(C)(=O)c1ccc([N+](=O)[O-])c(N)c1 + water, O	nitration of the aromatic ring with nitric acid	-31.8	-30.5
CP(C)(=O)c1cccc(N)c1 + chlorine, ClCl ⇌ CP(=O)(CCl)c1cccc(N)c1 + hydrogen chloride, Cl	chlorination of a saturated carbon	-24.3	-23.6
CP(C)(=O)c1cccc(N)c1 + chlorine, ClCl ⇌ CP(C)(=O)c1cc(N)ccc1Cl + hydrogen chloride, Cl	chlorination of the aromatic ring	-28.7	-28.0
CP(C)(=O)c1cccc(N)c1 + nitric acid, O[N+](=O)[O-] ⇌ CP(C)(=O)c1cc(N)cc([N+](=O)[O-])c1 + water, O	nitration of the aromatic ring with nitric acid	-30.7	-29.3
Fc1c[nH]c(F)c1 + nitric acid, O[N+](=O)[O-] ⇌ O=[N+]([O-])c1c(F)c[nH]c1F + water, O	nitration of the aromatic ring with nitric acid	-22.1	-20.8
Fc1c[nH]c(F)c1 + chlorine, ClCl ⇌ Fc1cc(F)c(Cl)[nH]1 + hydrogen chloride, Cl	chlorination of the aromatic ring	-24.4	-24.2
Fc1c[nH]c(F)c1 + chlorine, ClCl ⇌ Fc1c[nH]c(F)c1Cl + hydrogen chloride, Cl	chlorination of the aromatic ring	-23.2	-23.0
Fc1c[nH]c(F)c1 + nitric acid, O[N+](=O)[O-] ⇌ O=[N+]([O-])c1[nH]c(F)cc1F + water, O	nitration of the aromatic ring with nitric acid	-27.2	-25.7
COCC(C)(C)C(C)(C)C + methane, C ⇌ CC(C)(C)C(C)(C)C + dimethyl ether, COC	exchange of groups with methane	5.1	4.3
COCC(C)(C)C(C)(C)C + chlorine, ClCl ⇌ COCC(C)(C)C(C)(C)CCl + hydrogen chloride, Cl	chlorination of a saturated carbon	-28.1	-27.4
COCC(C)(C)C(C)(C)C + methane, C ⇌ neopentane, CC(C)(C)C + COCC(C)C	exchange of groups with methane	-1.5	-3.9
COCC(C)(C)C(C)(C)C + chlorine, ClCl ⇌ COCC(C)(CCl)C(C)(C)C + hydrogen chloride, Cl	chlorination of a saturated carbon	-28.6	-27.9